**Bond dissociation enthalpy by substituent (calculated, gas phase, 298.15 K, machine-learned potential, ±0.6 kcal/mol)**

{"substituent": "dimethylphosphino", "molecule": "CP(C)CC=C=Cc1ccncc1", "product": "CP(C)C[C]=C=Cc1ccncc1 + [H]", "bond_dissociation_enthalpy_kcal_per_mol": 82.0}
{"substituent": "H", "molecule": "CC=C=Cc1ccncc1", "product": "C[C]=C=Cc1ccncc1 + [H]", "bond_dissociation_enthalpy_kcal_per_mol": 81.7}
{"substituent": "trimethylsilyl", "molecule": "C[Si](C)(C)CC=C=Cc1ccncc1", "product": "C[Si](C)(C)C[C]=C=Cc1ccncc1 + [H]", "bond_dissociation_enthalpy_kcal_per_mol": 79.8}
{"substituent": "formyl", "molecule": "O=CCC=C=Cc1ccncc1", "product": "O=CC[C]=C=Cc1ccncc1 + [H]", "bond_dissociation_enthalpy_kcal_per_mol": 83.7}
{"substituent": "cyclopropyl", "molecule": "C(=CCC1CC1)=Cc1ccncc1", "product": "[C](=C=Cc1ccncc1)CC1CC1 + [H]", "bond_dissociation_enthalpy_kcal_per_mol": 82.5}
{"substituent": "4-chlorophenyl", "molecule": "Clc1ccc(CC=C=Cc2ccncc2)cc1", "product": "Clc1ccc(C[C]=C=Cc2ccncc2)cc1 + [H]", "bond_dissociation_enthalpy_kcal_per_mol": 83.0}
{"substituent": "methyl", "molecule": "CCC=C=Cc1ccncc1", "product": "CC[C]=C=Cc1ccncc1 + [H]", "bond_dissociation_enthalpy_kcal_per_mol": 82.1}
{"substituent": "isopropenyl", "molecule": "C=C(C)CC=C=Cc1ccncc1", "product": "C=C(C)C[C]=C=Cc1ccncc1 + [H]", "bond_dissociation_enthalpy_kcal_per_mol": 82.6}
{"substituent": "mercapto", "molecule": "SCC=C=Cc1ccncc1", "product": "SC[C]=C=Cc1ccncc1 + [H]", "bond_dissociation_enthalpy_kcal_per_mol": 84.0}